Relaxed molecules: computed positions (Å); atoms in the order of the SMILES, hydrogens last

CC(=O)CC[C@@H](C(=O)O)C1CCC1

Double bonds: C2=O3, C7=O8

Angles: C1–C2–O3 122°, C1–C2–C4 116°, O3–C2–C4 122°, C2–C4–C5 114°, C4–C5–C6 114°, C5–C6–C7 110°, C5–C6–C10 112°, C7–C6–C10 110°, C6–C7–O8 125°, C6–C7–O9 113°, O8–C7–O9 123°, C6–C10–C11 119°, C6–C10–C13 118°, C11–C10–C13 88°, C10–C11–C12 88°, C11–C12–C13 88°, C10–C13–C12 88°

C6 [C@@H]: H21, C7, C10 clockwise seen from C5

C1: at (-0.007, 1.397, -3.468)
C2: at (-0.489, 0.168, -2.752)
O3: at (-0.309, -0.948, -3.190)
C4: at (-1.234, 0.399, -1.449)
C5: at (-1.228, -0.809, -0.520)
C6: at (0.052, -0.957, 0.322)
C7: at (1.264, -0.960, -0.576)
O8: at (1.815, 0.032, -0.989)
O9: at (1.663, -2.199, -0.904)
C10: at (0.185, 0.132, 1.369)
C11: at (1.250, -0.034, 2.477)
C12: at (0.237, 0.577, 3.470)
C13: at (-0.888, 0.210, 2.477)
H14: at (-0.783, 2.163, -3.492)
H15: at (0.310, 1.146, -4.475)
H16: at (0.838, 1.799, -2.906)
H17: at (-0.838, 1.293, -0.966)
H18: at (-2.263, 0.640, -1.737)
H19: at (-2.063, -0.737, 0.179)
H20: at (-1.377, -1.706, -1.119)
H21: at (0.010, -1.926, 0.823)
H22: at (2.373, -2.095, -1.551)
H23: at (0.311, 1.103, 0.890)
H24: at (2.207, 0.464, 2.341)
H25: at (1.421, -1.090, 2.692)
H26: at (0.360, 1.656, 3.545)
H27: at (0.187, 0.154, 4.470)
H28: at (-1.293, -0.781, 2.691)
H29: at (-1.711, 0.910, 2.349)

CSNC(=S)NC1CCC1

Double bond: C4=S5

Angles: C1–S2–N3 102°, S2–N3–C4 126°, N3–C4–S5 120°, N3–C4–N6 115°, S5–C4–N6 125°, C4–N6–C7 123°, N6–C7–C8 116°, N6–C7–C10 120°, C8–C7–C10 89°, C7–C8–C9 88°, C8–C9–C10 88°, C7–C10–C9 87°

C1: at (3.074, -1.229, -1.593)
S2: at (1.474, -1.524, -2.371)
N3: at (0.623, -2.289, -1.144)
C4: at (0.012, -1.667, -0.074)
S5: at (-0.605, -2.585, 1.165)
N6: at (-0.030, -0.330, -0.134)
C7: at (-0.689, 0.488, 0.850)
C8: at (-0.481, 2.005, 0.728)
C9: at (-1.937, 2.177, 1.220)
C10: at (-2.212, 0.724, 0.769)
H11: at (3.558, -2.169, -1.346)
H12: at (2.959, -0.614, -0.704)
H13: at (3.674, -0.694, -2.329)
H14: at (0.689, -3.290, -1.046)
H15: at (0.285, 0.101, -0.991)
H16: at (-0.420, 0.121, 1.839)
H17: at (-0.396, 2.298, -0.320)
H18: at (0.327, 2.457, 1.297)
H19: at (-2.529, 2.968, 0.769)
H20: at (-1.979, 2.271, 2.303)
H21: at (-2.847, 0.091, 1.381)
H22: at (-2.546, 0.689, -0.268)